Computed forces (±0.009 eV/Å), one bond to hydrogen stretched or pressed. Atoms in the order of the SMILES, hydrogens last

molecule,bond,relaxed length (Å),length (Å),"force on H, away from its neighbour (eV/Å)",energy above the relaxed shape (eV)
NC(=O)[C@@H]1C=CCOO1,C4–H12,1.10,1.20,-2.58,0.16
C=CC/C=C/CC(=O)N=[N+]=[N-],C3–H15,1.09,0.96,6.32,0.36
CP(C)/C=C\C(=O)Cc1ccc(C(F)(F)F)cc1,C4–H25,1.09,1.42,-4.50,1.00
c1coc(C2COOC2)c1,C9–H16,1.09,1.00,3.73,0.15
COP(=O)(OC)[C@@H]1CCC[C@@H]1N(C)C,C11–H28,1.11,1.33,-3.32,0.46
Cc1ccc(CCS(C)(=O)=O)cc1,C4–H18,1.08,1.30,-4.19,0.56